Vibrations (calculated, isolated molecules, harmonic):

CC[C@@H]1N[C@H]1[SiH3], C4H11NSi

Harmonic vibrations (cm^-1): 83, 127, 150, 162, 237, 288, 366, 460, 603, 655, 752, 786, 843, 883, 931, 945, 958, 972, 1023, 1036, 1055, 1116, 1150, 1162, 1247, 1268, 1301, 1326, 1355, 1414, 1466, 1484, 1507, 1515, 2236, 2252, 2254, 3039, 3040, 3083, 3110, 3117, 3124, 3130, 3483
Zero-point energy: 373.8 kJ/mol
Entropy at 298.15 K (vibrations below 60 cm^-1 counted as 60): 364.9 J/(mol K)
Rotational constants (GHz): 8.553, 1.257, 1.207

CC[C@@H]1N[C@@H]1c1ccc(C#N)cc1, C11H12N2

Harmonic vibrations (cm^-1): 45, 47, 83, 123, 149, 189, 218, 256, 280, 352, 410, 422, 443, 512, 537, 556, 578, 652, 695, 748, 770, 810, 832, 854, 871, 904, 944, 960, 980, 1003, 1038, 1045, 1054, 1105, 1124, 1134, 1170, 1195, 1216, 1225, 1240, 1265, 1306, 1319, 1337, 1347, 1416, 1419, 1441, 1479, 1496, 1508, 1515, 1550, 1610, 1661, 2279, 3036, 3049, 3092, 3112, 3123, 3126, 3142, 3178, 3201, 3209, 3215, 3532
Zero-point energy: 542.7 kJ/mol
Entropy at 298.15 K (vibrations below 60 cm^-1 counted as 60): 451.5 J/(mol K)
Rotational constants (GHz): 1.757, 0.424, 0.401

CC[C@@H]1N[C@@H]1c1ccc(F)cc1, C10H12FN

Harmonic vibrations (cm^-1): 43, 53, 98, 155, 190, 230, 250, 350, 359, 412, 425, 451, 489, 538, 586, 642, 712, 753, 769, 829, 834, 841, 861, 905, 942, 958, 966, 991, 1034, 1042, 1053, 1105, 1110, 1134, 1170, 1174, 1221, 1240, 1258, 1269, 1306, 1318, 1329, 1347, 1415, 1418, 1444, 1480, 1495, 1508, 1515, 1555, 1642, 1661, 3035, 3046, 3092, 3111, 3119, 3123, 3138, 3176, 3204, 3216, 3218, 3532
Zero-point energy: 525.6 kJ/mol
Entropy at 298.15 K (vibrations below 60 cm^-1 counted as 60): 430.5 J/(mol K)
Rotational constants (GHz): 1.809, 0.536, 0.501

CC[C@@H]1N[C@H]1c1ccc(F)cc1, C10H12FN

Harmonic vibrations (cm^-1): 36, 60, 98, 120, 192, 211, 265, 323, 366, 404, 424, 440, 459, 539, 557, 642, 722, 757, 787, 828, 842, 846, 866, 889, 950, 958, 985, 993, 1032, 1037, 1068, 1108, 1120, 1152, 1160, 1174, 1233, 1240, 1260, 1268, 1315, 1318, 1327, 1352, 1387, 1418, 1439, 1487, 1494, 1507, 1515, 1556, 1644, 1662, 3023, 3040, 3064, 3114, 3122, 3126, 3133, 3177, 3199, 3215, 3216, 3506
Zero-point energy: 525.0 kJ/mol
Entropy at 298.15 K (vibrations below 60 cm^-1 counted as 60): 434.4 J/(mol K)
Rotational constants (GHz): 2.373, 0.425, 0.395

CC[C@@H]1N[C@H]1c1ccco1, C8H11NO

Harmonic vibrations (cm^-1): 53, 75, 114, 128, 227, 236, 309, 359, 442, 505, 606, 686, 722, 742, 770, 811, 847, 876, 882, 899, 918, 953, 1022, 1034, 1051, 1059, 1102, 1119, 1147, 1166, 1186, 1234, 1248, 1282, 1292, 1310, 1340, 1376, 1414, 1424, 1474, 1485, 1507, 1516, 1560, 1651, 3037, 3038, 3080, 3113, 3124, 3138, 3167, 3258, 3269, 3294, 3504
Zero-point energy: 467.6 kJ/mol
Entropy at 298.15 K (vibrations below 60 cm^-1 counted as 60): 402.1 J/(mol K)
Rotational constants (GHz): 4.362, 0.649, 0.619